Proton affinities, calculated (isolated molecules, 298.15 K, machine-learned potential, ±2 kJ/mol):

CN(Cc1cccs1)C(=O)COC(F)(F)F:

{"ion_formed": "CN(Cc1cccs1)C(=[OH+])COC(F)(F)F", "atom": "O", "proton_affinity_kj_per_mol": 902}

COC(=O)CC(=O)N(C)CBr:

{"ion_formed": "COC(=O)CC(=[OH+])N(C)CBr", "atom": "O", "proton_affinity_kj_per_mol": 913}

COC(=O)CC(=O)N(C)CC#N:

{"ion_formed": "COC(=O)CC(=[OH+])N(C)CC#N", "atom": "O", "proton_affinity_kj_per_mol": 903}

COC(=O)CC(=O)N(C)CC(C)=O:

{"ion_formed": "COC(=O)CC(=[OH+])N(C)CC(C)=O", "atom": "O", "proton_affinity_kj_per_mol": 948}

COC(=O)CC(=O)N(C)CC(N)=O:

{"ion_formed": "COC(=O)CC(=[OH+])N(C)CC(N)=O", "atom": "O", "proton_affinity_kj_per_mol": 941}
{"ion_formed": "COC(=O)CC(=O)N(C)CC(N)=[OH+]", "atom": "O", "proton_affinity_kj_per_mol": 908}

COC(=O)CC(=O)N(C)CC=O:

{"ion_formed": "COC(=O)CC(=[OH+])N(C)CC=O", "atom": "O", "proton_affinity_kj_per_mol": 938}

COC(=O)CC(=O)N(C)CCC(=O)O:

{"ion_formed": "COC(=O)CC(=[OH+])N(C)CCC(=O)O", "atom": "O", "proton_affinity_kj_per_mol": 955}

COC(=O)CC(=O)N(C)CCN:

{"ion_formed": "COC(=O)CC(=O)N(C)CC[NH3+]", "atom": "N", "proton_affinity_kj_per_mol": 994}

COC(=O)CC(=O)N(C)CCO:

{"ion_formed": "COC(=O)CC(=[OH+])N(C)CCO", "atom": "O", "proton_affinity_kj_per_mol": 959}

COC(=O)CC(=O)N(C)CCl:

{"ion_formed": "COC(=O)CC(=[OH+])N(C)CCl", "atom": "O", "proton_affinity_kj_per_mol": 916}

COC(=O)CC(=O)N(C)CF:

{"ion_formed": "COC(=O)CC(=[OH+])N(C)CF", "atom": "O", "proton_affinity_kj_per_mol": 914}
{"ion_formed": "COC(=[OH+])CC(=O)N(C)CF", "atom": "O", "proton_affinity_kj_per_mol": 833}

COC(=O)CC(=O)N(C)CN:

{"ion_formed": "COC(=O)CC(=[OH+])N(C)CN", "atom": "O", "proton_affinity_kj_per_mol": 944}
{"ion_formed": "COC(=O)CC(=O)N(C)C[NH3+]", "atom": "N", "proton_affinity_kj_per_mol": 944}